**Calculated conformers of C[C@H]1CCC(=O)[C@@H](C(F)(F)F)C1 (gas phase, atoms numbered as in the SMILES, hydrogens last, from a machine-learned potential, ±0.1 kcal/mol)**

conformer: shape; energy above the lowest (kcal/mol)
1: C5-C7-C8-F9 -59°; 0.00
2: C5-C7-C8-F9 -63°; 4.06
3: C5-C7-C8-F9 177°; 4.44